Vibrations, computed (gas phase, harmonic)

C=CC[C@]1(O)C[C@]1(N)Cl, C6H10ClNO:

Harmonic vibrations (cm^-1): 70, 75, 133, 195, 237, 295, 302, 354, 382, 403, 421, 484, 512, 554, 607, 660, 808, 840, 867, 903, 928, 939, 969, 992, 1027, 1031, 1071, 1114, 1178, 1238, 1279, 1312, 1318, 1339, 1359, 1439, 1460, 1477, 1506, 1665, 1694, 3040, 3110, 3140, 3143, 3174, 3236, 3242, 3511, 3597, 3741
Zero-point energy: 97.7 kcal/mol
Entropy at 298.15 K (vibrations below 60 cm^-1 counted as 60): 404.7 J/(mol K)
Rotational constants (GHz): 1.665, 1.252, 0.900

C=CC[C@]1(O)C[C@@]1(N)Cl, C6H10ClNO:

Harmonic vibrations (cm^-1): 73, 88, 122, 213, 225, 272, 313, 340, 348, 398, 402, 450, 483, 537, 581, 633, 782, 808, 857, 897, 930, 940, 967, 989, 1031, 1035, 1056, 1111, 1211, 1232, 1284, 1293, 1314, 1341, 1377, 1429, 1457, 1474, 1502, 1662, 1691, 3041, 3120, 3140, 3144, 3170, 3233, 3247, 3520, 3613, 3766
Zero-point energy: 97.4 kcal/mol
Entropy at 298.15 K (vibrations below 60 cm^-1 counted as 60): 406.6 J/(mol K)
Rotational constants (GHz): 2.056, 0.985, 0.893

COc1ccc2c(F)ccc(S)c2c1OC, C12H11FO2S:

Harmonic vibrations (cm^-1): 45, 63, 106, 122, 134, 144, 173, 186, 218, 247, 258, 287, 311, 325, 347, 376, 386, 398, 470, 499, 517, 557, 602, 635, 642, 691, 711, 718, 801, 824, 836, 878, 916, 924, 940, 963, 1014, 1048, 1118, 1133, 1179, 1182, 1184, 1205, 1209, 1224, 1256, 1265, 1317, 1327, 1381, 1397, 1447, 1465, 1484, 1497, 1503, 1509, 1509, 1518, 1561, 1610, 1650, 1669, 2738, 3025, 3035, 3096, 3116, 3151, 3160, 3190, 3214, 3222, 3230
Zero-point energy: 127.6 kcal/mol
Entropy at 298.15 K (vibrations below 60 cm^-1 counted as 60): 506.6 J/(mol K)
Rotational constants (GHz): 0.620, 0.441, 0.264